Computed conformers (isolated molecules, atoms numbered as in the SMILES, hydrogens last, machine-learned potential, ±0.1 kcal/mol)

C=CCCC(=O)N(C)Cc1ccc(F)cc1:

conformer,shape,energy above the lowest (kcal/mol)
1,C1-C2-C3-C4 115°; C2-C3-C4-C5 68°; C3-C4-C5-O6 14°; C4-C5-N7-C8 -6°; C5-N7-C9-C10 100°,0.00
2,C1-C2-C3-C4 116°; C2-C3-C4-C5 70°; C3-C4-C5-O6 7°; C4-C5-N7-C8 -13°; C5-N7-C9-C10 92°,0.01
3,C1-C2-C3-C4 117°; C2-C3-C4-C5 178°; C3-C4-C5-O6 0°; C4-C5-N7-C8 -12°; C5-N7-C9-C10 93°,0.26
4,C1-C2-C3-C4 111°; C2-C3-C4-C5 66°; C3-C4-C5-O6 18°; C4-C5-N7-C8 176°; C5-N7-C9-C10 96°,0.41
5,C1-C2-C3-C4 109°; C2-C3-C4-C5 -74°; C3-C4-C5-O6 -20°; C4-C5-N7-C8 -7°; C5-N7-C9-C10 97°,0.56

C=CCCN(C)C(=O)CC(=C)C:

conformer,shape,energy above the lowest (kcal/mol)
1,C1-C2-C3-C4 -120°; C2-C3-C4-N5 59°; C3-C4-N5-C6 57°; C4-N5-C7-O8 173°; N5-C7-C9-C10 84°,0.00
2,C1-C2-C3-C4 113°; C2-C3-C4-N5 177°; C3-C4-N5-C6 -84°; C4-N5-C7-O8 -177°; N5-C7-C9-C10 84°,0.48
3,C1-C2-C3-C4 116°; C2-C3-C4-N5 178°; C3-C4-N5-C6 90°; C4-N5-C7-O8 -1°; N5-C7-C9-C10 72°,0.49
4,C1-C2-C3-C4 114°; C2-C3-C4-N5 59°; C3-C4-N5-C6 -102°; C4-N5-C7-O8 -4°; N5-C7-C9-C10 81°,0.74
5,C1-C2-C3-C4 115°; C2-C3-C4-N5 174°; C3-C4-N5-C6 -89°; C4-N5-C7-O8 2°; N5-C7-C9-C10 81°,0.89

C=CCCN(C)C(=O)CC1CCC1:

conformer,shape,energy above the lowest (kcal/mol)
1,C1-C2-C3-C4 121°; C2-C3-C4-N5 -55°; C3-C4-N5-C6 -67°; C4-N5-C7-O8 11°; N5-C7-C9-C10 172°,0.00
2,C1-C2-C3-C4 -121°; C2-C3-C4-N5 56°; C3-C4-N5-C6 66°; C4-N5-C7-O8 -9°; N5-C7-C9-C10 179°,0.22
3,C1-C2-C3-C4 -123°; C2-C3-C4-N5 55°; C3-C4-N5-C6 65°; C4-N5-C7-O8 -7°; N5-C7-C9-C10 176°,0.23
4,C1-C2-C3-C4 117°; C2-C3-C4-N5 58°; C3-C4-N5-C6 65°; C4-N5-C7-O8 167°; N5-C7-C9-C10 -173°,0.80
5,C1-C2-C3-C4 117°; C2-C3-C4-N5 178°; C3-C4-N5-C6 83°; C4-N5-C7-O8 -5°; N5-C7-C9-C10 176°,0.92

C=CCCN(C)C(=O)CCOC:

conformer,shape,energy above the lowest (kcal/mol)
1,C1-C2-C3-C4 116°; C2-C3-C4-N5 179°; C3-C4-N5-C6 82°; C4-N5-C7-O8 -6°; N5-C7-C9-C10 179°,0.00
2,C1-C2-C3-C4 -116°; C2-C3-C4-N5 -178°; C3-C4-N5-C6 -89°; C4-N5-C7-O8 -1°; N5-C7-C9-C10 -161°,0.74
3,C1-C2-C3-C4 -122°; C2-C3-C4-N5 55°; C3-C4-N5-C6 65°; C4-N5-C7-O8 -8°; N5-C7-C9-C10 85°,0.75
4,C1-C2-C3-C4 -104°; C2-C3-C4-N5 66°; C3-C4-N5-C6 69°; C4-N5-C7-O8 173°; N5-C7-C9-C10 164°,0.80
5,C1-C2-C3-C4 116°; C2-C3-C4-N5 179°; C3-C4-N5-C6 86°; C4-N5-C7-O8 -4°; N5-C7-C9-C10 79°,1.41